Electron affinities of radicals (calculated, gas phase, 298.15 K, from a machine-learned potential, ±0.02 eV)

radical,anion,electron affinity (eV)
[NH]C(=O)c1ncccn1,[NH-]C(=O)c1ncccn1,2.890